Conformers of CO[C@@H]1CCS[C@@]2([C@H](O)CCO)[C@@H]1C[C@H](N(C)C)[C@@H]2OC, computed (isolated molecules, atoms numbered as in the SMILES, hydrogens last, from a machine-learned potential, ±0.004 eV)

conformer: shape | relative energy (eV)
1: C1-O2-C3-C4 -164°; S6-C7-C8-O9 176°; C7-C8-O9-H31 54°; C7-C8-C10-C11 178°; C8-C10-C11-O12 -76°; hydrogen bond O9-H···O20 1.75 Å; hydrogen bond O12-H···O9 1.95 Å | 0.000
2: C1-O2-C3-C4 -168°; S6-C7-C8-O9 -61°; C7-C8-O9-H31 53°; C7-C8-C10-C11 -104°; C8-C10-C11-O12 -175°; O2 on C3 equatorial; C8 on C7 axial; C19 on C7 equatorial; C14 on C13 axial | 0.114
3: C1-O2-C3-C4 -83°; S6-C7-C8-O9 170°; C7-C8-O9-H31 58°; C7-C8-C10-C11 73°; C8-C10-C11-O12 71°; hydrogen bond O9-H···O20 1.79 Å; hydrogen bond O12-H···O9 1.94 Å | 0.149
4: C1-O2-C3-C4 -166°; S6-C7-C8-O9 79°; C7-C8-O9-H31 -175°; C7-C8-C10-C11 -65°; C8-C10-C11-O12 -175°; O2 on C3 equatorial; C8 on C7 axial; C19 on C7 equatorial; C14 on C13 axial | 0.171
5: C1-O2-C3-C4 -79°; S6-C7-C8-O9 75°; C7-C8-O9-H31 179°; C7-C8-C10-C11 -68°; C8-C10-C11-O12 -168°; O2 on C3 equatorial; C8 on C7 axial; C19 on C7 equatorial; C14 on C13 axial | 0.173